Conformers of C=CO[C@H](/C=C\c1ccc(Cl)cc1)[S@@](C)=O (computed, gas phase, atoms numbered as in the SMILES, hydrogens last, from a machine-learned potential, ±0.1 kcal/mol)

conformer	shape	energy above the lowest (kcal/mol)
1	C1-C2-O3-C4 3°; C2-O3-C4-C5 -83°; O3-C4-C5-C6 137°; C5-C6-C7-C8 -135°; O3-C4-S14-C15 68°	0.00
2	C1-C2-O3-C4 -4°; C2-O3-C4-C5 -154°; O3-C4-C5-C6 137°; C5-C6-C7-C8 43°; O3-C4-S14-C15 74°	0.79
3	C1-C2-O3-C4 -173°; C2-O3-C4-C5 -159°; O3-C4-C5-C6 137°; C5-C6-C7-C8 -136°; O3-C4-S14-C15 70°	1.39
4	C1-C2-O3-C4 177°; C2-O3-C4-C5 -75°; O3-C4-C5-C6 137°; C5-C6-C7-C8 -138°; O3-C4-S14-C15 68°	1.87